Bond dissociation enthalpy by substituent (computed, isolated molecules, 298.15 K, from a machine-learned potential, ±2 kJ/mol):

{"substituent": "dimethylamino", "molecule": "CN(C)c1cc2ccc(C#N)cc2o1", "product": "CN(C)c1cc2c[c]c(C#N)cc2o1 + [H]", "bond_dissociation_enthalpy_kj_per_mol": 479.5}
{"substituent": "amino", "molecule": "N#Cc1ccc2cc(N)oc2c1", "product": "N#Cc1[c]cc2cc(N)oc2c1 + [H]", "bond_dissociation_enthalpy_kj_per_mol": 479.9}
{"substituent": "methoxy", "molecule": "COc1cc2ccc(C#N)cc2o1", "product": "COc1cc2c[c]c(C#N)cc2o1 + [H]", "bond_dissociation_enthalpy_kj_per_mol": 480.2}
{"substituent": "acetamido", "molecule": "CC(=O)Nc1cc2ccc(C#N)cc2o1", "product": "CC(=O)Nc1cc2c[c]c(C#N)cc2o1 + [H]", "bond_dissociation_enthalpy_kj_per_mol": 480.4}
{"substituent": "hydroxy", "molecule": "N#Cc1ccc2cc(O)oc2c1", "product": "N#Cc1[c]cc2cc(O)oc2c1 + [H]", "bond_dissociation_enthalpy_kj_per_mol": 480.5}
{"substituent": "tert-butyl", "molecule": "CC(C)(C)c1cc2ccc(C#N)cc2o1", "product": "CC(C)(C)c1cc2c[c]c(C#N)cc2o1 + [H]", "bond_dissociation_enthalpy_kj_per_mol": 480.6}
{"substituent": "ethyl", "molecule": "CCc1cc2ccc(C#N)cc2o1", "product": "CCc1cc2c[c]c(C#N)cc2o1 + [H]", "bond_dissociation_enthalpy_kj_per_mol": 480.7}
{"substituent": "methyl", "molecule": "Cc1cc2ccc(C#N)cc2o1", "product": "Cc1cc2c[c]c(C#N)cc2o1 + [H]", "bond_dissociation_enthalpy_kj_per_mol": 480.8}
{"substituent": "aminomethyl", "molecule": "N#Cc1ccc2cc(CN)oc2c1", "product": "N#Cc1[c]cc2cc(CN)oc2c1 + [H]", "bond_dissociation_enthalpy_kj_per_mol": 481.0}
{"substituent": "methylthio", "molecule": "CSc1cc2ccc(C#N)cc2o1", "product": "CSc1cc2c[c]c(C#N)cc2o1 + [H]", "bond_dissociation_enthalpy_kj_per_mol": 481.0}
{"substituent": "H", "molecule": "N#Cc1ccc2ccoc2c1", "product": "N#Cc1[c]cc2ccoc2c1 + [H]", "bond_dissociation_enthalpy_kj_per_mol": 481.2}
{"substituent": "hydroxymethyl", "molecule": "N#Cc1ccc2cc(CO)oc2c1", "product": "N#Cc1[c]cc2cc(CO)oc2c1 + [H]", "bond_dissociation_enthalpy_kj_per_mol": 481.3}
{"substituent": "bromo", "molecule": "N#Cc1ccc2cc(Br)oc2c1", "product": "N#Cc1[c]cc2cc(Br)oc2c1 + [H]", "bond_dissociation_enthalpy_kj_per_mol": 481.4}
{"substituent": "ethynyl", "molecule": "C#Cc1cc2ccc(C#N)cc2o1", "product": "C#Cc1cc2c[c]c(C#N)cc2o1 + [H]", "bond_dissociation_enthalpy_kj_per_mol": 481.5}
{"substituent": "methoxycarbonyl", "molecule": "COC(=O)c1cc2ccc(C#N)cc2o1", "product": "COC(=O)c1cc2c[c]c(C#N)cc2o1 + [H]", "bond_dissociation_enthalpy_kj_per_mol": 481.8}
{"substituent": "acetyl", "molecule": "CC(=O)c1cc2ccc(C#N)cc2o1", "product": "CC(=O)c1cc2c[c]c(C#N)cc2o1 + [H]", "bond_dissociation_enthalpy_kj_per_mol": 481.8}
{"substituent": "carboxy", "molecule": "N#Cc1ccc2cc(C(=O)O)oc2c1", "product": "N#Cc1[c]cc2cc(C(=O)O)oc2c1 + [H]", "bond_dissociation_enthalpy_kj_per_mol": 482.0}
{"substituent": "formyl", "molecule": "N#Cc1ccc2cc(C=O)oc2c1", "product": "N#Cc1[c]cc2cc(C=O)oc2c1 + [H]", "bond_dissociation_enthalpy_kj_per_mol": 482.1}
{"substituent": "methylsulfonyl", "molecule": "CS(=O)(=O)c1cc2ccc(C#N)cc2o1", "product": "CS(=O)(=O)c1cc2c[c]c(C#N)cc2o1 + [H]", "bond_dissociation_enthalpy_kj_per_mol": 482.5}
{"substituent": "cyano", "molecule": "N#Cc1ccc2cc(C#N)oc2c1", "product": "N#Cc1[c]cc2cc(C#N)oc2c1 + [H]", "bond_dissociation_enthalpy_kj_per_mol": 482.7}

{"substituent": "tert-butyl", "molecule": "CC(C)(C)CC(C)(C)F", "product": "[CH2]C(C)(F)CC(C)(C)C + [H]", "bond_dissociation_enthalpy_kj_per_mol": 427.3}
{"substituent": "benzyl", "molecule": "CC(C)(F)CCc1ccccc1", "product": "[CH2]C(C)(F)CCc1ccccc1 + [H]", "bond_dissociation_enthalpy_kj_per_mol": 431.1}
{"substituent": "ethyl", "molecule": "CCCC(C)(C)F", "product": "[CH2]C(C)(F)CCC + [H]", "bond_dissociation_enthalpy_kj_per_mol": 431.2}
{"substituent": "dimethylamino", "molecule": "CN(C)CC(C)(C)F", "product": "[CH2]C(C)(F)CN(C)C + [H]", "bond_dissociation_enthalpy_kj_per_mol": 431.6}
{"substituent": "isopropyl", "molecule": "CC(C)CC(C)(C)F", "product": "[CH2]C(C)(F)CC(C)C + [H]", "bond_dissociation_enthalpy_kj_per_mol": 432.0}
{"substituent": "acetamido", "molecule": "CC(=O)NCC(C)(C)F", "product": "[CH2]C(C)(F)CNC(C)=O + [H]", "bond_dissociation_enthalpy_kj_per_mol": 432.0}
{"substituent": "methylsulfonyl", "molecule": "CC(C)(F)CS(C)(=O)=O", "product": "[CH2]C(C)(F)CS(C)(=O)=O + [H]", "bond_dissociation_enthalpy_kj_per_mol": 432.2}
{"substituent": "mercapto", "molecule": "CC(C)(F)CS", "product": "[CH2]C(C)(F)CS + [H]", "bond_dissociation_enthalpy_kj_per_mol": 432.3}
{"substituent": "methylthio", "molecule": "CSCC(C)(C)F", "product": "[CH2]C(C)(F)CSC + [H]", "bond_dissociation_enthalpy_kj_per_mol": 432.4}
{"substituent": "methyl", "molecule": "CCC(C)(C)F", "product": "[CH2]C(C)(F)CC + [H]", "bond_dissociation_enthalpy_kj_per_mol": 432.5}
{"substituent": "acetoxy", "molecule": "CC(=O)OCC(C)(C)F", "product": "[CH2]C(C)(F)COC(C)=O + [H]", "bond_dissociation_enthalpy_kj_per_mol": 432.9}
{"substituent": "H", "molecule": "CC(C)(C)F", "product": "[CH2]C(C)(C)F + [H]", "bond_dissociation_enthalpy_kj_per_mol": 433.1}
{"substituent": "formyl", "molecule": "CC(C)(F)CC=O", "product": "[CH2]C(C)(F)CC=O + [H]", "bond_dissociation_enthalpy_kj_per_mol": 433.2}
{"substituent": "vinyl", "molecule": "C=CCC(C)(C)F", "product": "[CH2]C(C)(F)CC=C + [H]", "bond_dissociation_enthalpy_kj_per_mol": 433.3}
{"substituent": "methoxycarbonyl", "molecule": "COC(=O)CC(C)(C)F", "product": "[CH2]C(C)(F)CC(=O)OC + [H]", "bond_dissociation_enthalpy_kj_per_mol": 433.4}
{"substituent": "phenyl", "molecule": "CC(C)(F)Cc1ccccc1", "product": "[CH2]C(C)(F)Cc1ccccc1 + [H]", "bond_dissociation_enthalpy_kj_per_mol": 433.4}
{"substituent": "ethynyl", "molecule": "C#CCC(C)(C)F", "product": "C#CCC([CH2])(C)F + [H]", "bond_dissociation_enthalpy_kj_per_mol": 433.5}
{"substituent": "bromo", "molecule": "CC(C)(F)CBr", "product": "[CH2]C(C)(F)CBr + [H]", "bond_dissociation_enthalpy_kj_per_mol": 433.8}
{"substituent": "nitro", "molecule": "CC(C)(F)C[N+](=O)[O-]", "product": "[CH2]C(C)(F)C[N+](=O)[O-] + [H]", "bond_dissociation_enthalpy_kj_per_mol": 434.2}
{"substituent": "fluoro", "molecule": "CC(C)(F)CF", "product": "[CH2]C(C)(F)CF + [H]", "bond_dissociation_enthalpy_kj_per_mol": 434.2}

{"substituent": "nitrooxy", "molecule": "O=C(CO[N+](=O)[O-])NCBr", "product": "O=C(CO[N+](=O)[O-])N[CH]Br + [H]", "bond_dissociation_enthalpy_kj_per_mol": 399.6}
{"substituent": "amino", "molecule": "NCC(=O)NCBr", "product": "NCC(=O)N[CH]Br + [H]", "bond_dissociation_enthalpy_kj_per_mol": 399.8}
{"substituent": "methoxy", "molecule": "COCC(=O)NCBr", "product": "COCC(=O)N[CH]Br + [H]", "bond_dissociation_enthalpy_kj_per_mol": 400.5}
{"substituent": "ethynyl", "molecule": "C#CCC(=O)NCBr", "product": "C#CCC(=O)N[CH]Br + [H]", "bond_dissociation_enthalpy_kj_per_mol": 400.6}
{"substituent": "mercapto", "molecule": "O=C(CS)NCBr", "product": "O=C(CS)N[CH]Br + [H]", "bond_dissociation_enthalpy_kj_per_mol": 400.8}
{"substituent": "chloro", "molecule": "O=C(CCl)NCBr", "product": "O=C(CCl)N[CH]Br + [H]", "bond_dissociation_enthalpy_kj_per_mol": 401.0}
{"substituent": "ethyl", "molecule": "CCCC(=O)NCBr", "product": "CCCC(=O)N[CH]Br + [H]", "bond_dissociation_enthalpy_kj_per_mol": 401.1}
{"substituent": "carboxy", "molecule": "O=C(O)CC(=O)NCBr", "product": "O=C(O)CC(=O)N[CH]Br + [H]", "bond_dissociation_enthalpy_kj_per_mol": 401.3}
{"substituent": "methoxycarbonyl", "molecule": "COC(=O)CC(=O)NCBr", "product": "COC(=O)CC(=O)N[CH]Br + [H]", "bond_dissociation_enthalpy_kj_per_mol": 401.3}
{"substituent": "azidocarbonyl", "molecule": "[N-]=[N+]=NC(=O)CC(=O)NCBr", "product": "[N-]=[N+]=NC(=O)CC(=O)N[CH]Br + [H]", "bond_dissociation_enthalpy_kj_per_mol": 401.6}
{"substituent": "carbamoyl", "molecule": "NC(=O)CC(=O)NCBr", "product": "NC(=O)CC(=O)N[CH]Br + [H]", "bond_dissociation_enthalpy_kj_per_mol": 401.8}
{"substituent": "hydroxy", "molecule": "O=C(CO)NCBr", "product": "O=C(CO)N[CH]Br + [H]", "bond_dissociation_enthalpy_kj_per_mol": 401.9}
{"substituent": "methyl", "molecule": "CCC(=O)NCBr", "product": "CCC(=O)N[CH]Br + [H]", "bond_dissociation_enthalpy_kj_per_mol": 402.0}
{"substituent": "cyano", "molecule": "N#CCC(=O)NCBr", "product": "N#CCC(=O)N[CH]Br + [H]", "bond_dissociation_enthalpy_kj_per_mol": 402.1}
{"substituent": "isopropyl", "molecule": "CC(C)CC(=O)NCBr", "product": "CC(C)CC(=O)N[CH]Br + [H]", "bond_dissociation_enthalpy_kj_per_mol": 402.3}
{"substituent": "fluoromethyl", "molecule": "O=C(CCF)NCBr", "product": "O=C(CCF)N[CH]Br + [H]", "bond_dissociation_enthalpy_kj_per_mol": 402.5}
{"substituent": "trifluoromethyl", "molecule": "O=C(CC(F)(F)F)NCBr", "product": "O=C(CC(F)(F)F)N[CH]Br + [H]", "bond_dissociation_enthalpy_kj_per_mol": 402.7}
{"substituent": "dimethylamino", "molecule": "CN(C)CC(=O)NCBr", "product": "CN(C)CC(=O)N[CH]Br + [H]", "bond_dissociation_enthalpy_kj_per_mol": 402.8}
{"substituent": "dimethylphosphoryl", "molecule": "CP(C)(=O)CC(=O)NCBr", "product": "CP(C)(=O)CC(=O)N[CH]Br + [H]", "bond_dissociation_enthalpy_kj_per_mol": 405.5}
{"substituent": "methylsulfonyl", "molecule": "CS(=O)(=O)CC(=O)NCBr", "product": "CS(=O)(=O)CC(=O)N[CH]Br + [H]", "bond_dissociation_enthalpy_kj_per_mol": 406.6}